# Geometry (computed, isolated molecules, Å, at the energy minimum)

## O[C@H](C[SiH3])c1ccncc1, C7H11NOSi

Rotational constants (GHz): 3.124, 0.544, 0.515

21
C7H11NOSi
C -1.196 0.686 -1.219
Si 0.705 -2.787 1.743
H -2.689 1.911 -2.156
H 2.170 -2.781 1.554
H 0.112 -3.887 0.965
H 0.327 4.060 -0.393
C 0.642 -0.586 -0.038
H 0.416 -3.018 3.174
H 1.704 -0.390 0.145
H -1.666 -0.250 -1.488
O 0.504 -1.626 -0.999
H 0.176 -0.392 2.048
H 0.913 -1.342 -1.820
C -1.764 1.896 -1.594
N -1.237 3.090 -1.305
C 0.554 1.932 -0.197
C -0.004 0.696 -0.500
H 1.485 2.000 0.351
C -0.094 3.088 -0.615
H -1.070 -1.189 1.102
C 0.011 -1.112 1.244

## COCC(=O)C[C@H](C)O, C6H12O3

Rotational constants (GHz): 3.103, 0.794, 0.665

21
C6H12O3
H 0.581 -2.133 1.662
C 0.105 0.623 -0.232
H 0.857 3.727 -1.528
O 2.086 -0.648 0.200
H 1.633 2.069 0.137
H -0.557 0.298 -1.041
H -0.435 2.632 -2.029
O 1.824 1.339 -1.780
C 1.003 1.756 -0.702
C -1.997 -2.570 1.372
H 0.191 -2.568 -0.008
O -1.249 -1.445 0.965
H -0.555 0.942 0.578
C 0.192 2.934 -1.191
H -1.982 -3.348 0.602
C 0.097 -1.776 0.747
H 2.398 0.652 -1.427
H -1.604 -2.988 2.303
H -0.445 3.322 -0.397
H -3.018 -2.239 1.528
C 0.874 -0.580 0.239

## C[C@H]([C@H]1NC[C@@](N)(OC(F)(F)F)CS1)[C@]12CCCC[C@@H]1CCCO2, C16H27F3N2O2S

Rotational constants (GHz): 0.432, 0.127, 0.115

51
C16H27F3N2O2S
C 2.517 -1.733 2.176
C -1.034 -0.227 -0.016
H -4.462 -1.398 -0.713
C 1.211 1.634 0.816
H -1.376 0.341 0.850
N -1.070 0.639 -1.169
C 2.267 1.920 -0.247
O 0.293 0.174 2.432
H 3.469 -1.934 2.670
H 3.446 -0.655 -0.297
C 2.536 -0.303 1.645
C -3.663 -0.695 -0.478
H -2.279 1.958 -2.228
H 4.574 -0.343 1.001
H 1.464 2.192 1.722
H -0.783 0.135 -1.997
S -2.175 -1.661 -0.172
H -4.723 1.766 -2.404
H 0.565 -2.549 2.717
N -4.742 1.074 -1.670
H 1.673 -2.433 4.066
C 3.608 -0.042 0.589
H 0.343 -1.830 -1.604
O -3.341 -0.545 -2.800
H -5.548 0.479 -1.805
H 3.962 2.020 1.063
H 0.208 -1.686 0.855
C 0.372 -0.780 0.268
F -1.677 0.280 -4.044
C 1.050 -1.231 -1.027
H 2.296 2.995 -0.436
H 1.989 1.453 -1.192
H -3.939 -0.143 0.420
H 0.234 1.980 0.486
H 2.442 -2.442 1.349
H 4.380 1.598 -0.588
F -3.645 1.089 -4.306
C -2.356 1.266 -1.389
H -2.612 1.855 -0.507
C 1.129 0.167 1.247
H 1.381 -0.404 -1.649
H 1.467 -0.008 4.128
H 2.801 0.350 2.486
H -0.139 -0.727 4.171
C 3.642 1.432 0.197
C -3.540 0.318 -1.610
H 1.909 -1.865 -0.822
C 0.741 -0.587 3.546
C -2.985 -0.036 -3.973
C 1.344 -1.927 3.158
F -3.220 -0.934 -4.916

## C[C@H]([C@H]1NC[C@@](N)(OC(F)(F)F)CS1)[C@@]12CCCC[C@@H]1CCCO2, C16H27F3N2O2S

Rotational constants (GHz): 0.461, 0.122, 0.112

51
C16H27F3N2O2S
N -0.165 -0.871 -2.607
H -2.454 -2.746 -3.708
C -0.213 3.661 0.426
H -1.745 -1.642 0.224
C 2.244 0.598 2.167
C -1.580 -4.844 -1.613
C 1.592 3.039 1.997
H 0.557 -0.764 0.010
H 2.488 1.896 0.474
H 0.908 2.942 2.842
C 1.083 4.123 1.059
H 1.035 1.018 3.906
H 2.069 -0.512 -1.969
H -0.289 1.144 -2.198
H 0.919 5.062 1.590
H 0.191 -2.436 -1.277
H 2.147 1.221 -1.673
H 1.594 -0.638 3.810
H -0.685 -0.691 -3.456
F -0.265 -5.005 -1.393
C -1.912 -2.445 -1.756
S -2.198 0.251 -1.199
C 0.422 1.319 0.537
N -2.834 -2.379 -2.848
C 1.741 1.713 1.246
O -2.063 -3.728 -1.067
C -0.417 0.206 -1.663
H 0.048 -1.122 1.979
C -0.442 -2.218 -2.137
H 2.502 -0.283 1.574
H -0.160 -2.912 -2.930
H 2.564 3.312 2.415
H -0.556 4.358 -0.338
C 2.004 0.249 -1.198
C -0.600 0.915 1.616
F -1.744 -4.909 -2.943
H 3.167 0.929 2.650
C 1.212 0.192 3.214
C -2.341 -1.465 -0.671
H -0.863 -0.409 3.288
H 2.815 0.090 -0.492
C -0.098 -0.195 2.540
F -2.198 -5.882 -1.071
O -0.050 2.425 -0.248
H -3.134 -1.423 -2.990
H -0.821 1.788 2.233
H -1.535 0.633 1.142
H 1.816 4.308 0.272
C 0.630 0.189 -0.518
H -1.000 3.586 1.184
H -3.388 -1.646 -0.430

## O=CCC(=O)Nc1cccc(Br)c1, C9H8BrNO2

Rotational constants (GHz): 1.121, 0.260, 0.211

21
C9H8BrNO2
H -3.794 1.014 -0.406
H 1.452 -0.354 -0.094
C 3.163 -0.994 1.459
H 0.717 0.112 -2.182
H -3.364 1.233 -2.839
C -0.520 0.188 -0.417
N 0.571 -0.195 0.379
C -0.270 0.309 -1.787
C -2.806 0.816 -0.796
C 1.940 -0.803 2.310
H 2.193 -0.080 3.090
H 1.771 -1.738 2.851
Br -0.943 0.840 -4.483
O 3.238 -0.843 0.261
C -1.797 0.442 0.085
O -0.346 -0.236 2.476
C -1.298 0.682 -2.635
C 0.598 -0.379 1.723
H 4.057 -1.302 2.025
C -2.576 0.941 -2.160
H -1.986 0.349 1.140

## C[C@](O)([C@H]1CO[C@H]2[C@H](F)[C@@H]2C1)[C@]12CCCC[C@H]1S[C@H]([Si](C)(C)C)N2, C18H32FNO2SSi

Rotational constants (GHz): 0.430, 0.111, 0.101

56
C18H32FNO2SSi
H 2.849 -1.549 0.797
H -2.172 1.380 -1.546
O -3.575 -2.730 0.262
Si 2.770 2.879 0.254
C -2.735 -1.210 -2.318
C -1.544 1.169 -0.684
H 1.777 -2.381 3.311
H -0.013 -0.685 3.686
H 1.031 3.420 -1.419
H 2.093 -0.012 -0.677
C 0.181 -1.088 2.692
H -0.501 -1.933 2.559
H -3.324 -0.680 0.488
H -1.222 0.181 1.692
N 1.372 0.525 -0.208
H 0.676 4.192 0.128
C -1.864 -1.343 -1.006
H 1.094 -2.096 -0.828
C 0.796 -1.842 0.192
H -1.271 -2.246 -1.141
F -5.047 -3.780 -3.005
H 4.806 1.693 -0.536
C -2.709 -1.560 0.282
H -2.780 -0.187 -2.683
S 0.630 1.588 2.031
C -0.153 -0.015 1.653
H 1.919 4.864 -0.931
H 4.038 4.682 1.381
H -2.055 -1.718 1.135
H 2.746 0.678 1.419
C 0.276 -0.398 0.205
O -0.209 -0.178 -2.147
H -0.012 -2.526 0.457
C 1.476 3.936 -0.567
H -2.164 1.217 0.209
C 1.988 1.275 0.894
C -4.079 -1.732 -1.879
C -0.858 -0.183 -0.874
H 0.468 0.506 -2.063
C -3.846 -2.968 -1.083
H 2.786 4.036 2.443
H -6.038 -2.693 -1.608
H 4.627 3.248 -1.343
H -3.113 -3.616 -1.559
C 1.620 -1.578 2.592
H -2.283 -1.813 -3.102
H -4.606 -1.002 -1.270
C 4.080 2.376 -0.980
C 1.956 -2.059 1.163
H 2.284 -0.766 2.889
H 3.636 1.884 -1.847
H 4.285 3.140 2.199
H -0.791 1.952 -0.608
H 2.202 -3.121 1.169
C -5.040 -2.898 -1.969
C 3.541 3.766 1.703